**Enthalpies of isomers, calculated (gas phase, 298.15 K)**

C13H13NS (±0.7 kcal/mol)

isomer: relative enthalpy (kcal/mol)
C=C[C@H](S/C=C\C#N)c1ccc(C)cc1: 0.0
C(#C[C@H]1S[C@H]2CCC[C@@H]12)c1cccnc1: 18.6

C7H11F3O3 (±0.6 kcal/mol)

CCC[C@H](OC(C)=O)OC(F)(F)F: 0.0
CC(=O)C[C@H](O)[C@H](O)CC(F)(F)F: 7.8
COC(=O)[C@H](CCO)CC(F)(F)F: 7.9
COCC[C@H](OC(C)=O)C(F)(F)F: 15.4
C=C(C)C[C@](O)(OC)OC(F)(F)F: 25.0
FC(F)(F)OCOC1CCOCC1: 27.3
COC(CC(F)(F)F)(OC)C(C)=O: 30.7
CO[C@](O)(CC1CC1)OC(F)(F)F: 34.3
CO[C@](O)(COC(F)(F)F)C1CC1: 39.8
C=C(C)COCOCOC(F)(F)F: 42.2
FC(F)(F)OCOCOCC1CC1: 50.4
COC(C[C@H]1CO1)(OC)C(F)(F)F: 61.9

C16H18N4O3 (±0.3 kcal/mol)

O=C(Nc1cc2cccnc2nn1)[C@H]1CC[C@@H]2CCCO[C@@H]2O1: 0.0
O=C(Nc1cc2cccnc2nn1)[C@H]1CC[C@@H]2CCCO[C@H]2O1: 0.8
O=C(Nc1cc2cccnc2nn1)[C@H]1CC[C@H]2CCCO[C@H]2O1: 1.3
O=C(Nc1cc2cccnc2nn1)[C@H]1CC[C@H]2CCCO[C@@H]2O1: 5.6

C11H15N5O4 (±0.3 kcal/mol)

CON[C@H](N)c1ccc(O[C@H](C)Oc2conn2)nc1: 0.0
CON[C@H](N)c1ccc(O[C@@H](C)Oc2conn2)nc1: 0.7

C8H7NO2S (±0.2 kcal/mol)

O=C(O)/C=C/C=N/c1cccs1: 0.0
O=C(O)/C=C\C=N\c1cccs1: 2.8
O=C(O)/C=C/C=N\c1cccs1: 5.0
O=C(O)/C=C\C=N/c1cccs1: 6.9

C9H10S (±0.2 kcal/mol)

C=CC/C=C/c1cccs1: 0.0
C=CC/C=C\c1cccs1: 1.5

C11H11N3O4S (±0.8 kcal/mol)

COC(=O)c1ccc(N)c(S(=O)(=O)c2ncc[nH]2)c1: 0.0
COC(=O)c1cccc(NS(=O)(=O)c2ncc[nH]2)c1: 2.1

C4H7ClN2 (±0.3 kcal/mol)

ClC[C@H]1CCN=N1: 0.0
C[C@H](C=[N+]=[N-])CCl: 11.4